**Bond lengths and angles, calculated (isolated molecules, atoms numbered as in the SMILES, hydrogens last)**

CS(=O)(=O)[C@@](N)(O)Cc1ccc(N)cc1:

bond	length (Å)
C1-S2	1.765
S2=O3	1.441
S2=O4	1.438
S2-C5	1.851
C5-N6	1.431
C5-O7	1.406
C5-C8	1.527
C8-C9	1.504
C9:C10	1.395
C10:C11	1.387
C11:C12	1.397
C12-N13	1.395
C12:C14	1.396
C14:C15	1.389
C15:C9	1.394

angle	value (degrees)
C1-S2-O3	107.4
C1-S2-O4	109.5
C1-S2-C5	107.0
O3-S2-O4	119.2
O3-S2-C5	105.3
O4-S2-C5	107.8
S2-C5-N6	107.1
S2-C5-O7	105.1
S2-C5-C8	112.1
N6-C5-O7	109.6
N6-C5-C8	110.6
O7-C5-C8	112.1
C5-C8-C9	115.2
C8-C9-C10	121.5

CNC(=O)c1cccc(SC)c1:

bond	length (Å)
C1-N2	1.448
N2-C3	1.357
C3=O4	1.221
C3-C5	1.498
C5:C6	1.391
C6:C7	1.393
C7:C8	1.385
C8:C9	1.401
C9-S10	1.757
S10-C11	1.795
C9:C12	1.391
C12:C5	1.395

angle	value (degrees)
C1-N2-C3	119.9
N2-C3-O4	121.9
N2-C3-C5	116.3
O4-C3-C5	121.8
C3-C5-C6	123.2
C3-C5-C12	116.6
C6-C5-C12	120.2
C5-C6-C7	119.5
C6-C7-C8	120.5
C7-C8-C9	120.3
C8-C9-S10	116.6
C8-C9-C12	119.3
S10-C9-C12	124.1
C9-S10-C11	102.5

CO/C(Cc1ccncc1)=N/CN(C)C:

bond	length (Å)
C1-O2	1.427
O2-C3	1.353
C3-C4	1.512
C4-C5	1.508
C5:C6	1.393
C6:C7	1.388
C7:N8	1.337
N8:C9	1.334
C9:C10	1.391
C3=N11	1.263
N11-C12	1.460
C12-N13	1.443
N13-C14	1.453
N13-C15	1.453
C10:C5	1.390

angle	value (degrees)
C1-O2-C3	115.2
O2-C3-C4	109.9
O2-C3-N11	120.9
C4-C3-N11	129.3
C3-C4-C5	111.5
C4-C5-C6	121.2
C4-C5-C10	121.4
C6-C5-C10	117.3
C5-C6-C7	119.1
C6-C7-N8	124.0
C7-N8-C9	116.5
N8-C9-C10	123.8
C9-C10-C5	119.3
C3-N11-C12	120.0

CO/C(Cc1ccncc1)=N\CN(C)C:

bond	length (Å)
C1-O2	1.423
O2-C3	1.362
C3-C4	1.504
C4-C5	1.511
C5:C6	1.391
C6:C7	1.390
C7:N8	1.335
N8:C9	1.336
C9:C10	1.389
C3=N11	1.265
N11-C12	1.464
C12-N13	1.441
N13-C14	1.452
N13-C15	1.452
C10:C5	1.392

angle	value (degrees)
C1-O2-C3	119.5
O2-C3-C4	119.3
O2-C3-N11	120.3
C4-C3-N11	120.3
C3-C4-C5	112.6
C4-C5-C6	121.4
C4-C5-C10	121.2
C6-C5-C10	117.4
C5-C6-C7	119.3
C6-C7-N8	123.8
C7-N8-C9	116.5
N8-C9-C10	124.0
C9-C10-C5	119.0
C3-N11-C12	117.4